Geometry (computed, isolated molecules, Å, at the energy minimum):

23
C6H11NO4S
O 1.884 -0.845 1.687
C -1.029 -0.926 2.758
C 1.393 -0.237 0.768
C -0.865 -0.662 -2.876
H -0.447 -0.163 -3.754
C -0.161 1.088 -0.461
O -1.906 1.315 1.744
S -0.698 0.704 2.198
C 0.731 0.338 -1.459
H 0.978 0.966 -2.319
O 0.128 1.356 3.155
N 0.175 0.436 0.805
H 2.674 0.756 -0.594
H 0.083 2.150 -0.429
H -1.220 0.978 -0.675
H -0.076 -1.417 2.933
H -1.618 -1.439 2.005
H -1.702 -0.070 -2.498
H 2.424 -0.956 -0.989
H -1.589 -0.815 3.683
H -1.230 -1.644 -3.160
O 0.130 -0.863 -1.893
C 1.942 -0.052 -0.630
SMILES: CO[C@@H]1CC(=O)N(S(C)(=O)=O)C1